# Effects of one substituent (calculated, gas phase, 298.15 K, from a machine-learned potential, ±0.5 kcal/mol)

## Bond dissociation enthalpy

{"substituent": "vinyl", "molecule": "C=CCC(=O)Nc1cccc(SC)c1", "product": "[CH2]C=C + CSc1cccc(N[C]=O)c1", "bond_dissociation_enthalpy_kcal_per_mol": 73.6}
{"substituent": "phenyl", "molecule": "CSc1cccc(NC(=O)Cc2ccccc2)c1", "product": "CSc1cccc(N[C]=O)c1 + [CH2]c1ccccc1", "bond_dissociation_enthalpy_kcal_per_mol": 76.7}
{"substituent": "cyano", "molecule": "CSc1cccc(NC(=O)CC#N)c1", "product": "CSc1cccc(N[C]=O)c1 + [CH2]C#N", "bond_dissociation_enthalpy_kcal_per_mol": 79.7}
{"substituent": "mercapto", "molecule": "CSc1cccc(NC(=O)CS)c1", "product": "CSc1cccc(N[C]=O)c1 + [CH2]S", "bond_dissociation_enthalpy_kcal_per_mol": 81.9}
{"substituent": "dimethylamino", "molecule": "CSc1cccc(NC(=O)CN(C)C)c1", "product": "CSc1cccc(N[C]=O)c1 + [CH2]N(C)C", "bond_dissociation_enthalpy_kcal_per_mol": 82.3}
{"substituent": "amino", "molecule": "CSc1cccc(NC(=O)CN)c1", "product": "CSc1cccc(N[C]=O)c1 + [CH2]N", "bond_dissociation_enthalpy_kcal_per_mol": 83.1}
{"substituent": "acetyl", "molecule": "CSc1cccc(NC(=O)CC(C)=O)c1", "product": "CSc1cccc(N[C]=O)c1 + [CH2]C(C)=O", "bond_dissociation_enthalpy_kcal_per_mol": 83.2}
{"substituent": "acetamido", "molecule": "CSc1cccc(NC(=O)CNC(C)=O)c1", "product": "CSc1cccc(N[C]=O)c1 + [CH2]NC(C)=O", "bond_dissociation_enthalpy_kcal_per_mol": 83.9}
{"substituent": "carboxy", "molecule": "CSc1cccc(NC(=O)CC(=O)O)c1", "product": "CSc1cccc(N[C]=O)c1 + [CH2]C(=O)O", "bond_dissociation_enthalpy_kcal_per_mol": 84.2}
{"substituent": "nitro", "molecule": "CSc1cccc(NC(=O)C[N+](=O)[O-])c1", "product": "CSc1cccc(N[C]=O)c1 + [CH2][N+](=O)[O-]", "bond_dissociation_enthalpy_kcal_per_mol": 85.0}
{"substituent": "chloro", "molecule": "CSc1cccc(NC(=O)CCl)c1", "product": "CSc1cccc(N[C]=O)c1 + [CH2]Cl", "bond_dissociation_enthalpy_kcal_per_mol": 85.3}
{"substituent": "hydroxy", "molecule": "CSc1cccc(NC(=O)CO)c1", "product": "CSc1cccc(N[C]=O)c1 + [CH2]O", "bond_dissociation_enthalpy_kcal_per_mol": 85.5}
{"substituent": "acetoxy", "molecule": "CSc1cccc(NC(=O)COC(C)=O)c1", "product": "CSc1cccc(N[C]=O)c1 + [CH2]OC(C)=O", "bond_dissociation_enthalpy_kcal_per_mol": 86.3}
{"substituent": "bromo", "molecule": "CSc1cccc(NC(=O)CBr)c1", "product": "CSc1cccc(N[C]=O)c1 + [CH2]Br", "bond_dissociation_enthalpy_kcal_per_mol": 86.3}
{"substituent": "methyl", "molecule": "CCC(=O)Nc1cccc(SC)c1", "product": "[CH2]C + CSc1cccc(N[C]=O)c1", "bond_dissociation_enthalpy_kcal_per_mol": 87.1}
{"substituent": "ethyl", "molecule": "CCCC(=O)Nc1cccc(SC)c1", "product": "[CH2]CC + CSc1cccc(N[C]=O)c1", "bond_dissociation_enthalpy_kcal_per_mol": 87.8}
{"substituent": "tert-butyl", "molecule": "CSc1cccc(NC(=O)CC(C)(C)C)c1", "product": "CSc1cccc(N[C]=O)c1 + [CH2]C(C)(C)C", "bond_dissociation_enthalpy_kcal_per_mol": 87.9}
{"substituent": "H", "molecule": "CSc1cccc(NC(C)=O)c1", "product": "CSc1cccc(N[C]=O)c1 + [CH3]", "bond_dissociation_enthalpy_kcal_per_mol": 88.0}
{"substituent": "fluoro", "molecule": "CSc1cccc(NC(=O)CF)c1", "product": "CSc1cccc(N[C]=O)c1 + [CH2]F", "bond_dissociation_enthalpy_kcal_per_mol": 89.0}
{"substituent": "methylsulfonyl", "molecule": "CSc1cccc(NC(=O)CS(C)(=O)=O)c1", "product": "CSc1cccc(N[C]=O)c1 + [CH2]S(C)(=O)=O", "bond_dissociation_enthalpy_kcal_per_mol": 91.3}

{"substituent": "silyl", "molecule": "O=C(CCF)OC[SiH3]", "product": "O=[C]CCF + [O]C[SiH3]", "bond_dissociation_enthalpy_kcal_per_mol": 93.3}
{"substituent": "cyanomethyl", "molecule": "N#CCCOC(=O)CCF", "product": "N#CCC[O] + O=[C]CCF", "bond_dissociation_enthalpy_kcal_per_mol": 100.8}
{"substituent": "aminomethyl", "molecule": "NCCOC(=O)CCF", "product": "NCC[O] + O=[C]CCF", "bond_dissociation_enthalpy_kcal_per_mol": 100.8}
{"substituent": "vinyl", "molecule": "C=CCOC(=O)CCF", "product": "C=CC[O] + O=[C]CCF", "bond_dissociation_enthalpy_kcal_per_mol": 100.8}
{"substituent": "H", "molecule": "COC(=O)CCF", "product": "C[O] + O=[C]CCF", "bond_dissociation_enthalpy_kcal_per_mol": 101.0}
{"substituent": "2-oxopropyl", "molecule": "CC(=O)CCOC(=O)CCF", "product": "CC(=O)CC[O] + O=[C]CCF", "bond_dissociation_enthalpy_kcal_per_mol": 101.7}

## Proton affinity

{"substituent": "fluoro", "molecule": "O=C(OCF)C(O)S", "product": "O=C(OCF)C([OH2+])S", "proton_affinity_kcal_per_mol": 179.7}
{"substituent": "trifluoromethyl", "molecule": "O=C(OCC(F)(F)F)C(O)S", "product": "O=C(OCC(F)(F)F)C([OH2+])S", "proton_affinity_kcal_per_mol": 180.8}
{"substituent": "nitro", "molecule": "O=C(OC[N+](=O)[O-])C(O)S", "product": "O=C(OC[N+](=O)[O-])C([OH2+])S", "proton_affinity_kcal_per_mol": 183.4}
{"substituent": "bromo", "molecule": "O=C(OCBr)C(O)S", "product": "O=C(OCBr)C([OH2+])S", "proton_affinity_kcal_per_mol": 184.8}
{"substituent": "formyl", "molecule": "O=CCOC(=O)C(O)S", "product": "O=CCOC(=O)C([OH2+])S", "proton_affinity_kcal_per_mol": 193.1}
{"substituent": "acetoxy", "molecule": "CC(=O)OCOC(=O)C(O)S", "product": "CC(=O)OCOC(=O)C([OH2+])S", "proton_affinity_kcal_per_mol": 193.1}
{"substituent": "methylsulfonyl", "molecule": "CS(=O)(=O)COC(=O)C(O)S", "product": "CS(=O)(=O)COC(=O)C([OH2+])S", "proton_affinity_kcal_per_mol": 193.5}
{"substituent": "hydroxymethyl", "molecule": "O=C(OCCO)C(O)S", "product": "O=C(OCCO)C([OH2+])S", "proton_affinity_kcal_per_mol": 193.8}
{"substituent": "benzyl", "molecule": "O=C(OCCc1ccccc1)C(O)S", "product": "O=C(OCCc1ccccc1)C([OH2+])S", "proton_affinity_kcal_per_mol": 194.5}
{"substituent": "carboxy", "molecule": "O=C(O)COC(=O)C(O)S", "product": "O=C(O)COC(=O)C([OH2+])S", "proton_affinity_kcal_per_mol": 194.9}